## Conformers, calculated (gas phase, atoms numbered as in the SMILES, hydrogens last, machine-learned potential, ±0.1 kcal/mol)

### C[C@@]12C[C@@H](C(F)F)[C@H](C(N)=O)[C@@H]1S[C@H]2C(F)(F)F

conformer: shape | relative energy (kcal/mol)
1: C3-C4-C5-F6 -57°; C4-C8-C9-N10 -164°; C8-C9-N10-H27 -179°; S13-C14-C15-F16 53° | 0.00
2: C3-C4-C5-F6 -63°; C4-C8-C9-N10 -48°; C8-C9-N10-H27 -171°; S13-C14-C15-F16 53° | 1.46
3: C3-C4-C5-F6 66°; C4-C8-C9-N10 82°; C8-C9-N10-H27 174°; S13-C14-C15-F16 -67° | 1.59
4: C3-C4-C5-F6 -176°; C4-C8-C9-N10 97°; C8-C9-N10-H27 -20°; S13-C14-C15-F16 175° | 1.82
5: C3-C4-C5-F6 72°; C4-C8-C9-N10 33°; C8-C9-N10-H27 176°; S13-C14-C15-F16 -68° | 2.05

### C[C@@]12C[C@@H](C(F)F)[C@H](C(N)=O)[C@H]1S[C@H]2C(F)(F)F

1: C3-C4-C5-F6 62°; C4-C8-C9-N10 136°; C8-C9-N10-H27 -176°; S13-C14-C15-F16 46° | 0.00
2: C3-C4-C5-F6 61°; C4-C8-C9-N10 -165°; C8-C9-N10-H27 2°; S13-C14-C15-F16 46° | 0.25
3: C3-C4-C5-F6 62°; C4-C8-C9-N10 156°; C8-C9-N10-H27 4°; S13-C14-C15-F16 -76° | 0.29
4: C3-C4-C5-F6 -66°; C4-C8-C9-N10 130°; C8-C9-N10-H27 -174°; S13-C14-C15-F16 166° | 0.39

### C[C@@]12C[C@H](C(F)F)[C@@H](C(N)=O)[C@@H]1S[C@@H]2C(F)(F)F

1: C3-C4-C5-F6 61°; C4-C8-C9-N10 -93°; C8-C9-N10-H27 5°; S13-C14-C15-F16 -50° | 0.00
2: C3-C4-C5-F6 -60°; C4-C8-C9-N10 -168°; C8-C9-N10-H27 4°; S13-C14-C15-F16 68° | 0.07
3: C3-C4-C5-F6 -177°; C4-C8-C9-N10 -122°; C8-C9-N10-H27 16°; S13-C14-C15-F16 -167° | 0.64